Tautomers (calculated, gas phase, 298.15 K, machine-learned potential, ±0.5 kcal/mol)

tautomer A,tautomer B,ΔH (A to B) (kcal/mol),ΔG (A to B) (kcal/mol)
N#CN1CCC(C(N)=O)C1,N#CN1CCC(C(=N)O)C1,12.2,12.1
N#CN1CCC(C(N)=O)C1,N#CN1CCC(=C(N)O)C1,22.4,21.9
N#CN1CCC([N+](=O)[O-])C1,N#CN1CCC(=[N+]([O-])O)C1,10.1,9.9